## Electron affinities of radicals (calculated, gas phase, 298.15 K, ±2 kJ/mol)

| radical | anion | electron affinity (kJ/mol) |
| --- | --- | --- |
| CCC[N]C(=O)OCC(C)=O | CCC[N-]C(=O)OCC(C)=O | 289.0 |
| CCCNC(=O)O[CH]C(C)=O | CCCNC(=O)O[CH-]C(C)=O | 176.0 |
| [CH2]C(=O)COC(=O)NCCC | [CH2-]C(=O)COC(=O)NCCC | 211.5 |
| CCC[N]C(=O)OCC(F)(F)F | CCC[N-]C(=O)OCC(F)(F)F | 294.6 |
| CCC[N]C(=O)OCCN | CCC[N-]C(=O)OCCN | 267.7 |
| CCCNC(=O)OCC[NH] | CCCNC(=O)OCC[NH-] | 94.0 |
| CCC[N]C(=O)OCCl | CCC[N-]C(=O)OCCl | 297.6 |